One bond to hydrogen stretched or pressed: calculated positions (Å) and forces (eV/Å, ±0.009); atoms in the order of the SMILES, hydrogens last

molecule	bond	relaxed length (Å)	length (Å)	force on H, away from its neighbour (eV/Å)	energy above the relaxed shape (eV)
NCC[C@@H](F)CC=O	C3–H14	1.093	1.420	-4.446	0.982
O=NOC1CCCCC1	C8–H18	1.090	1.308	-3.870	0.518

NCC[C@@H](F)CC=O

18
positions, forces
N 0.849 2.149 -1.838 -0.046 0.063 0.018
C 0.278 1.780 -0.544 0.377 -0.260 -0.100
C -0.027 0.293 -0.531 2.971 -1.632 -0.547
C -0.626 -0.170 0.774 0.323 -0.231 0.038
F -1.857 0.471 0.952 0.010 0.046 -0.087
C -0.887 -1.659 0.826 -0.015 -0.022 0.000
C 0.353 -2.489 0.999 -0.006 -0.001 0.014
O 1.465 -2.036 1.126 0.024 -0.063 0.062
H 1.001 3.147 -1.886 -0.016 0.006 0.004
H 1.755 1.714 -1.953 0.000 -0.039 0.020
H 0.930 2.016 0.305 -0.014 0.013 0.015
H -0.646 2.339 -0.409 -0.088 -0.030 -0.006
H -0.713 0.056 -1.346 0.223 -0.151 -0.083
H 1.171 -0.439 -0.744 -3.759 2.278 0.668
H 0.003 0.126 1.613 -0.003 0.006 -0.007
H -1.409 -1.997 -0.075 0.012 0.007 0.000
H -1.553 -1.889 1.663 0.010 0.011 -0.002
H 0.189 -3.580 1.019 -0.004 -0.002 -0.008

O=NOC1CCCCC1

20
positions, forces
O 2.523 0.395 -3.518 -0.010 0.005 0.018
N 1.955 0.764 -2.558 0.015 0.007 -0.019
O 1.520 -0.324 -1.777 -0.029 -0.004 0.013
C 0.779 0.161 -0.639 0.004 -0.002 0.037
C 0.978 -0.839 0.482 -0.010 -0.019 -0.014
C 0.165 -0.431 1.708 0.020 0.059 -0.060
C -1.313 -0.273 1.361 -0.200 0.002 -0.016
C -1.499 0.728 0.226 -3.170 0.196 -0.840
C -0.687 0.321 -1.000 -0.204 -0.016 -0.062
H 1.200 1.129 -0.357 0.015 0.015 0.002
H 2.038 -0.915 0.719 0.022 0.003 0.010
H 0.650 -1.820 0.130 0.001 0.001 0.002
H 0.296 -1.169 2.498 -0.019 -0.004 0.006
H 0.547 0.518 2.095 0.004 -0.002 0.007
H -1.875 0.042 2.241 0.008 0.000 -0.012
H -1.715 -1.242 1.056 -0.001 -0.007 -0.001
H -1.176 1.718 0.562 -0.200 0.023 -0.045
H -2.763 0.832 -0.095 3.739 -0.274 0.961
H -0.786 1.057 -1.799 0.002 0.004 0.005
H -1.049 -0.635 -1.389 0.012 0.012 0.008